**Enthalpies of isomers (calculated, gas phase, 298.15 K)**

C12H11ClO (±0.6 kcal/mol)

isomer	enthalpy above the lowest of these (kcal/mol)
CC#CC/C(O)=C/c1ccc(Cl)cc1	32.2
CC(=O)C[C@@H]1C=C1c1ccc(Cl)cc1	38.9
C=CCC(=C=O)Cc1ccc(Cl)cc1	22.3
C#CCCO/C=C/c1ccc(Cl)cc1	48.4
CC(=O)CC1=C[C@@H]1c1ccc(Cl)cc1	41.3
Clc1ccc(CCc2ccco2)cc1	0.0

C7H7F3O3 (±0.6 kcal/mol)

isomer	enthalpy above the lowest of these (kcal/mol)
C=C[C@@H]1C(=O)OC[C@H]1OC(F)(F)F	0.5
O=C(/C=C/[C@@H]1CO1)OCC(F)(F)F	26.2
C=CCC(=O)CC(=O)OC(F)(F)F	0.0
CC#CCC(=O)OCOC(F)(F)F	23.7

C4H5N3O3S2 (±0.5 kcal/mol)

isomer	enthalpy above the lowest of these (kcal/mol)
CS(=O)(=O)c1nsnc1/C=N/O	60.1
CS(=O)(=O)c1nsc(C(N)=O)n1	4.9
NC(=O)c1cnsc1S(N)(=O)=O	0.0
NS(=O)(=O)CC(=O)c1ncsn1	12.8
C=C(c1nonc1S)S(N)(=O)=O	75.5

C6H13NO2S (±0.5 kcal/mol)

isomer	enthalpy above the lowest of these (kcal/mol)
CSCN(C=O)CCCO	15.9
CC(C)CNC(=O)OCS	0.0
COCN(C)C(=O)CSC	24.7
C[S@@](=O)[C@H](CN)C[C@H]1CO1	61.7
CO/C(CSC)=N/CCO	34.6

C13H15F (±0.6 kcal/mol)

isomer	enthalpy above the lowest of these (kcal/mol)
CC(C)(C)[C@@H]1C=C1c1ccc(F)cc1	44.7
F[C@@H]1CCC=C[C@H]1Cc1ccccc1	1.5
Cc1ccc([C@@H]2C=CCC[C@H]2F)cc1	0.0
Cc1ccc([C@@H]2CCC=C[C@H]2F)cc1	1.5

C11H20O2 (±0.2 kcal/mol)

isomer	enthalpy above the lowest of these (kcal/mol)
C=C[C@@H](COC)O/C=C/C(C)(C)C	0.0
C=C[C@@H](COC)O/C=C\C(C)(C)C	0.6